Computed positions (Å), relaxed molecules. Atoms in the order of the SMILES, hydrogens last

Clc1ccc(-c2ccc([C@H]3CO3)cc2)cc1

Bonds of each atom but hydrogen, with their lengths:
Cl1: C2 1.733
C2: Cl1 1.733, C3 1.388, C16 1.388
C3: C2 1.388, C4 1.388, H17 1.080
C4: C3 1.388, C5 1.399, H18 1.081
C5: C4 1.399, C6 1.478, C15 1.397
C6: C5 1.478, C7 1.398, C14 1.397
C7: C6 1.398, C8 1.387, H19 1.081
C8: C7 1.387, C9 1.393, H20 1.081
C9: C8 1.393, C10 1.483, C13 1.393
C10: C9 1.483, C11 1.468, O12 1.428, H21 1.084
C11: C10 1.468, O12 1.427, H22 1.082, H23 1.083
O12: C10 1.428, C11 1.427
C13: C9 1.393, C14 1.388, H24 1.083
C14: C6 1.397, C13 1.388, H25 1.081
C15: C5 1.397, C16 1.389, H26 1.081
C16: C2 1.388, C15 1.389, H27 1.080

Aromatic bonds: C2:C3, C2:C16, C3:C4, C4:C5, C5:C15, C6:C7, C6:C14, C7:C8, C8:C9, C9:C13, C13:C14, C15:C16

atom x y z
Cl1 3.787 5.034 0.587
C2 2.757 3.656 0.381
C3 2.134 3.097 1.488
C4 1.309 1.994 1.316
C5 1.096 1.441 0.049
C6 0.208 0.273 -0.125
C7 -0.965 0.148 0.626
C8 -1.804 -0.945 0.465
C9 -1.489 -1.944 -0.454
C10 -2.360 -3.134 -0.614
C11 -2.802 -3.917 0.546
O12 -3.696 -3.026 -0.120
C13 -0.329 -1.822 -1.215
C14 0.512 -0.730 -1.049
C15 1.737 2.025 -1.046
C16 2.566 3.128 -0.888
H17 2.300 3.517 2.469
H18 0.841 1.544 2.180
H19 -1.238 0.932 1.319
H20 -2.723 -1.020 1.030
H21 -2.282 -3.648 -1.565
H22 -3.031 -4.968 0.430
H23 -2.486 -3.596 1.531
H24 -0.078 -2.590 -1.936
H25 1.423 -0.665 -1.628
H26 1.567 1.630 -2.038
H27 3.049 3.584 -1.739

FC(F)(F)/C=C\c1cccc(C2CCC2)c1

Bonds of each atom but hydrogen, with their lengths:
F1: C2 1.339
C2: F1 1.339, F3 1.346, F4 1.334, C5 1.495
F3: C2 1.346
F4: C2 1.334
C5: C2 1.495, C6 1.338, H17 1.080
C6: C5 1.338, C7 1.470, H18 1.084
C7: C6 1.470, C8 1.399, C16 1.394
C8: C7 1.399, C9 1.387, H19 1.082
C9: C8 1.387, C10 1.391, H20 1.081
C10: C9 1.391, C11 1.395, H21 1.083
C11: C10 1.395, C12 1.496, C16 1.395
C12: C11 1.496, C13 1.550, C15 1.550, H22 1.092
C13: C12 1.550, C14 1.544, H23 1.090, H24 1.088
C14: C13 1.544, C15 1.543, H25 1.090, H26 1.087
C15: C12 1.550, C14 1.543, H27 1.091, H28 1.089
C16: C7 1.394, C11 1.395, H29 1.081

Double bond: C5=C6
Aromatic bonds: C7:C8, C7:C16, C8:C9, C9:C10, C10:C11, C11:C16

C5=C6 Z: C2 and C7 on the same side

atom x y z
F1 0.473 4.579 -0.198
C2 0.219 3.274 -0.356
F3 -0.923 3.025 0.312
F4 1.188 2.606 0.273
C5 0.116 2.952 -1.812
C6 0.298 1.762 -2.397
C7 0.578 0.449 -1.799
C8 1.398 -0.436 -2.507
C9 1.700 -1.682 -1.978
C10 1.169 -2.064 -0.750
C11 0.323 -1.211 -0.041
C12 -0.269 -1.629 1.268
C13 -0.178 -0.685 2.494
C14 -1.577 -1.180 2.921
C15 -1.807 -1.617 1.459
C16 0.033 0.041 -0.583
H17 -0.100 3.817 -2.422
H18 0.250 1.765 -3.480
H19 1.808 -0.138 -3.463
H20 2.344 -2.358 -2.523
H21 1.403 -3.039 -0.341
H22 0.118 -2.612 1.543
H23 -0.210 0.358 2.179
H24 0.657 -0.825 3.177
H25 -1.505 -2.043 3.583
H26 -2.265 -0.457 3.351
H27 -2.256 -0.812 0.876
H28 -2.346 -2.543 1.266
H29 -0.640 0.702 -0.055